# Heats of reaction (computed, isolated molecules, 298.15 K, ±3 kJ/mol)

reaction: type, heat of reaction (kJ/mol)
- COCC(C)(C)N(C)C + chlorine (ClCl) -> COC(Cl)C(C)(C)N(C)C + hydrogen chloride (Cl): chlorination of a saturated carbon, -141.4
- COCC(C)(C)NC(C)=O + methane (C) -> CC(=O)NC(C)C + CCOC: exchange of groups with methane, 22.2
- COCC(C)(C)S + chlorine (ClCl) -> COCC(C)(S)CCl + hydrogen chloride (Cl): chlorination of a saturated carbon, -120.9
- COCC(C)(C)S(C)(=O)=O + chlorine (ClCl) -> COC(Cl)C(C)(C)S(C)(=O)=O + hydrogen chloride (Cl): chlorination of a saturated carbon, -137.4
- CSC(C)(C)CBr + chlorine (ClCl) -> CSC(C)(CCl)CBr + hydrogen chloride (Cl): chlorination of a saturated carbon, -112.3
- CSC(C)(C)CC(C)=O + hydroxylamine (NO) -> CSC(C)(C)CC(C)=NO + water (O): oxime formation, -45.9